Geometry and vibrations (computed, gas phase, Å, at the energy minimum)

CC[C@H](O)[C@H](O)CCN, C6H15NO2:

Frequencies (harmonic, cm-1): 54, 92, 106, 157, 190, 218, 262, 284, 286, 313, 385, 422, 491, 500, 516, 703, 755, 791, 824, 862, 896, 952, 962, 990, 1032, 1048, 1068, 1098, 1115, 1154, 1179, 1185, 1276, 1284, 1308, 1313, 1334, 1348, 1366, 1383, 1407, 1417, 1427, 1460, 1478, 1484, 1498, 1506, 1517, 1521, 1656, 2966, 2985, 3011, 3032, 3040, 3042, 3070, 3081, 3096, 3114, 3133, 3501, 3574, 3588, 3784
Zero-point energy: 137.1 kcal/mol
Entropy at 298.15 K (vibrations below 60 cm^-1 counted as 60): 420.6 J/(mol K)
Rotational constants (GHz): 3.373, 0.805, 0.728

24
CC[C@H](O)[C@H](O)CCN
H -1.1150 1.1874 -0.1519
C -2.2686 -1.3262 0.0753
H 1.0553 1.9008 0.5146
C 2.8215 1.4131 -1.4551
C -0.8139 -0.9346 -0.1459
C 1.4415 0.7970 -1.2752
H -2.1068 -2.2952 1.8750
O 1.8205 0.0365 0.9432
H -3.5514 -1.5823 1.6646
H 3.1469 1.3540 -2.4926
O -0.6928 0.5633 1.7756
H 2.8164 2.4636 -1.1633
H -2.4928 -2.2372 -0.4869
H -2.9171 -0.5390 -0.3132
H 3.5509 0.8960 -0.8356
N -2.5592 -1.4659 1.5106
H 1.4144 0.0155 1.8164
H -1.4511 -0.0052 1.9919
C -0.4821 0.4580 0.3729
H -0.6132 -0.9674 -1.2177
H 1.4618 -0.2477 -1.5894
C 0.9729 0.8640 0.1628
H -0.1509 -1.6623 0.3288
H 0.7127 1.3140 -1.9048

O=C[C@H](Br)Cc1ccc(Cl)cc1, C9H8BrClO:

Frequencies (harmonic, cm-1): 32, 51, 57, 117, 148, 168, 220, 270, 288, 343, 379, 412, 416, 512, 602, 643, 669, 694, 747, 819, 844, 855, 878, 953, 969, 987, 1004, 1037, 1108, 1120, 1126, 1172, 1199, 1206, 1229, 1312, 1331, 1338, 1382, 1415, 1440, 1484, 1531, 1621, 1646, 1777, 2973, 3070, 3101, 3127, 3170, 3198, 3212, 3215
Zero-point energy: 92.4 kcal/mol
Entropy at 298.15 K (vibrations below 60 cm^-1 counted as 60): 460.1 J/(mol K)
Rotational constants (GHz): 1.873, 0.209, 0.196

20
O=C[C@H](Br)Cc1ccc(Cl)cc1
C -0.9619 2.3289 1.3172
H -0.3995 -0.8995 2.1107
C -0.5517 -0.1432 0.1058
C -0.7610 0.9983 -0.6662
H -0.7306 -1.5277 -1.5317
H 1.6800 -1.6358 0.3434
H 3.0056 -1.1178 -1.6758
H -0.7814 -2.2691 0.0675
C -0.5503 -0.0209 1.4956
H -1.1365 3.1191 -0.6649
C 1.1781 -1.7816 -0.6115
C -0.3085 -1.4901 -0.5289
Cl -1.2170 3.8670 2.0704
H -0.7504 0.9199 -1.7442
C -0.7532 1.2084 2.1099
Br 1.5124 -3.6621 -1.0529
C -0.9703 2.2353 -0.0674
H -0.7567 1.3002 3.1856
C 1.9081 -1.0293 -1.7019
O 1.3450 -0.3997 -2.5606

CB[S@](C)=O, C2H7BOS:

Frequencies (harmonic, cm-1): 19, 76, 159, 209, 256, 306, 395, 618, 621, 694, 832, 883, 956, 975, 1033, 1097, 1160, 1331, 1333, 1451, 1454, 1470, 1488, 2638, 3014, 3055, 3088, 3134, 3162, 3165
Zero-point energy: 57.3 kcal/mol
Entropy at 298.15 K (vibrations below 60 cm^-1 counted as 60): 355.4 J/(mol K)
Rotational constants (GHz): 6.609, 2.914, 2.260

12
CB[S@](C)=O
H -1.1397 -1.9510 -0.5356
H -0.8513 1.3307 -0.8133
O 0.5990 -1.2921 1.5299
H 1.4132 1.9884 0.3056
H 2.2568 0.4505 -0.0779
H 2.3062 1.1075 1.5766
B -0.7616 0.2207 -0.3919
H -2.5789 -0.9314 -0.5269
H -1.6249 -1.0184 -1.9843
S 0.2232 0.0953 1.1393
C 1.7081 1.0093 0.6755
C -1.5503 -1.0096 -0.8970

C=C[C@H](OC/C=C\CC(C)=O)S(C)(=O)=O, C10H16O4S:

Frequencies (harmonic, cm-1): 46, 55, 75, 82, 88, 98, 112, 119, 165, 174, 196, 228, 237, 266, 300, 306, 318, 356, 374, 396, 449, 490, 511, 523, 556, 579, 611, 642, 737, 773, 789, 847, 865, 927, 954, 961, 966, 984, 996, 1004, 1012, 1013, 1038, 1039, 1085, 1130, 1152, 1186, 1194, 1238, 1267, 1277, 1308, 1324, 1346, 1350, 1362, 1384, 1395, 1402, 1441, 1448, 1464, 1466, 1472, 1478, 1489, 1520, 1691, 1712, 1763, 3032, 3042, 3048, 3053, 3085, 3101, 3123, 3139, 3155, 3157, 3160, 3163, 3174, 3175, 3180, 3264
Zero-point energy: 158.2 kcal/mol
Entropy at 298.15 K (vibrations below 60 cm^-1 counted as 60): 551.3 J/(mol K)
Rotational constants (GHz): 0.735, 0.477, 0.369

31
C=C[C@H](OC/C=C\CC(C)=O)S(C)(=O)=O
O -0.5140 -0.2439 1.7576
C 1.2932 0.6793 0.0673
H -0.6223 3.3175 0.0004
C 3.5506 1.6914 -0.2002
C -2.4968 -2.3922 0.2874
H -2.5084 0.3476 0.1558
H -2.3822 -2.0069 1.3014
C -0.8762 1.7981 -1.4813
H -3.5614 -2.4284 0.0603
H 1.1495 -2.4150 2.2014
H 4.6016 1.5998 -0.4298
C -1.6840 0.7823 -1.7976
H 1.0228 -2.2111 0.4294
S 0.9247 -0.1910 1.6394
H 3.1598 2.6669 0.0452
H 3.1529 -0.3513 -0.4779
H -1.1477 1.7630 0.6584
O 1.6914 0.3781 2.7057
C 2.7570 0.6243 -0.2254
H -2.0638 -3.3857 0.2237
C -1.7775 -1.4549 -0.6409
H -3.4465 -0.2638 -1.1850
O -0.7277 -1.7527 -1.1726
H -1.8069 0.5403 -2.8464
C -2.4241 -0.0946 -0.8372
H 0.7236 0.1204 -0.6834
C 1.4863 -1.8396 1.3415
H 2.5704 -1.8456 1.2862
C -0.5270 2.2382 -0.0964
O 0.8626 1.9971 0.1962
H -0.3799 2.3326 -2.2830

c1ccc(/N=N/[C@]23CCCN[C@H]2CCC3)cc1, C14H19N3:

Frequencies (harmonic, cm-1): 17, 48, 75, 85, 96, 160, 173, 202, 252, 285, 330, 338, 376, 396, 415, 474, 487, 524, 548, 560, 615, 624, 638, 675, 702, 750, 780, 798, 803, 840, 859, 871, 884, 904, 926, 946, 947, 969, 996, 1009, 1010, 1018, 1037, 1041, 1058, 1063, 1066, 1089, 1095, 1153, 1172, 1173, 1179, 1187, 1209, 1222, 1242, 1243, 1263, 1287, 1302, 1321, 1330, 1335, 1339, 1344, 1355, 1366, 1381, 1387, 1418, 1480, 1487, 1490, 1494, 1496, 1504, 1508, 1518, 1524, 1567, 1639, 1647, 3026, 3030, 3030, 3042, 3059, 3062, 3073, 3075, 3081, 3091, 3094, 3105, 3123, 3183, 3192, 3200, 3210, 3218, 3523
Zero-point energy: 197.0 kcal/mol
Entropy at 298.15 K (vibrations below 60 cm^-1 counted as 60): 501.1 J/(mol K)
Rotational constants (GHz): 1.010, 0.262, 0.249

36
c1ccc(/N=N/[C@]23CCCN[C@H]2CCC3)cc1
H -3.0479 -2.2494 -1.8388
C 3.6088 3.0734 0.4309
H -2.6891 -1.5357 0.4539
H 1.2687 -1.6763 0.8003
H -1.8822 -1.3832 2.7876
C -1.9632 -0.7626 0.7204
N 0.5288 -2.3124 0.5310
C -1.1934 -1.1991 1.9611
N 0.8674 0.6766 -0.0795
N -0.3641 0.7459 -0.2440
H -0.5148 -0.4023 2.2774
C -1.0217 -0.5502 -0.4678
H 3.3901 0.9453 0.1254
H -1.1369 -0.0144 -2.5369
H -2.6894 0.1168 -1.7168
C 0.8219 3.1506 0.2621
C -0.0963 -1.7637 -0.6651
C 1.5427 4.3162 0.4712
C -0.3888 -2.4596 1.6576
C 2.9347 4.2816 0.5547
C 1.5055 1.9407 0.1371
H 1.0214 5.2578 0.5711
H 0.1968 -2.7633 2.5247
C -2.0489 -1.9538 -2.1562
H -1.0780 -3.2803 1.4420
H -2.5200 0.1600 0.8944
C 2.8919 1.8996 0.2250
C -1.7828 -0.4830 -1.7913
C -0.9765 -2.7780 -1.4094
H -2.0049 -2.1028 -3.2331
H 4.6870 3.0437 0.4944
H -1.4403 -3.4576 -0.6959
H 3.4881 5.1956 0.7175
H -0.2556 3.1583 0.1949
H 0.7136 -1.4451 -1.3234
H -0.3726 -3.3894 -2.0765